# Conformers of NC(N)(O)CF (computed, isolated molecules, atoms numbered as in the SMILES, hydrogens last, ±0.4 kJ/mol)

conformer: shape, relative energy (kJ/mol)
1: H7-N1-C2-N3 169°; N1-C2-N3-H9 51°; N1-C2-O4-H11 -37°; N1-C2-C5-F6 -53°, 0.0
2: H7-N1-C2-N3 -162°; N1-C2-N3-H9 26°; N1-C2-O4-H11 -135°; N1-C2-C5-F6 59°, 4.3
3: H7-N1-C2-N3 77°; N1-C2-N3-H9 63°; N1-C2-O4-H11 31°; N1-C2-C5-F6 63°, 9.8
4: H7-N1-C2-N3 24°; N1-C2-N3-H9 159°; N1-C2-O4-H11 -32°; N1-C2-C5-F6 -47°, 11.5
5: H7-N1-C2-N3 -68°; N1-C2-N3-H9 62°; N1-C2-O4-H11 -160°; N1-C2-C5-F6 59°, 21.0